# Vibrations of CCO[C@@H]1CN[C@@H](C(=O)[C@H](C)CC(C)C)C1, C13H25NO2 (calculated, isolated molecules, harmonic)

Harmonic vibrations (cm^-1): 11, 26, 35, 50, 61, 80, 102, 126, 155, 166, 211, 224, 238, 243, 250, 257, 270, 309, 322, 347, 371, 405, 426, 436, 479, 520, 613, 691, 753, 771, 788, 823, 841, 856, 862, 878, 899, 917, 933, 937, 957, 975, 976, 990, 1004, 1039, 1067, 1068, 1093, 1108, 1124, 1132, 1138, 1160, 1164, 1190, 1201, 1205, 1206, 1243, 1273, 1277, 1303, 1308, 1311, 1332, 1344, 1356, 1360, 1376, 1378, 1379, 1402, 1406, 1408, 1410, 1421, 1442, 1477, 1484, 1485, 1492, 1495, 1496, 1500, 1506, 1508, 1509, 1512, 1518, 1535, 1766, 2989, 3015, 3023, 3024, 3025, 3025, 3030, 3039, 3042, 3049, 3058, 3063, 3078, 3084, 3097, 3102, 3108, 3110, 3112, 3121, 3129, 3129, 3135, 3140, 3520
Zero-point energy: 973.4 kJ/mol
Entropy at 298.15 K (vibrations below 60 cm^-1 counted as 60): 582.6 J/(mol K)
Rotational constants (GHz): 0.988, 0.221, 0.201